Calculated positions (Å), relaxed positions (Å), forces (eV/Å, ±0.009) and work on the way back, half of force times distance (eV), distorted molecules. Atoms in the order of the SMILES, hydrogens last

## [N-]=[N+]=C[C@@H]1CCC[C@H](c2ccccc2)C1

31
positions, relaxed positions, forces, work
N -1.600 2.751 3.989 -1.600 2.751 3.989 -0.069 0.059 0.025 0.000
N -0.755 2.053 3.670 -0.755 2.053 3.670 0.064 -0.048 -0.024 0.000
C 0.219 1.292 3.282 0.219 1.292 3.282 0.017 -0.016 -0.026 0.000
C 0.635 1.264 1.834 0.635 1.264 1.834 -0.018 0.007 0.036 0.000
C 0.229 2.530 1.085 0.229 2.530 1.085 0.009 -0.014 0.004 0.000
C 0.698 2.480 -0.364 0.698 2.480 -0.364 -0.011 0.012 0.003 0.000
C 0.167 1.241 -1.078 0.167 1.241 -1.078 0.002 0.027 0.004 0.000
C 0.566 -0.039 -0.340 0.566 -0.039 -0.340 -0.083 0.053 0.034 0.000
C 0.065 -1.279 -1.037 0.065 -1.279 -1.037 0.115 0.880 0.487 0.000
C 0.959 -2.240 -1.505 0.959 -2.240 -1.505 0.294 4.384 2.371 0.000
C 0.365 -3.243 -2.075 0.508 -3.389 -2.146 7.881 -7.999 -3.875 1.285
C -0.854 -3.594 -2.330 -0.854 -3.594 -2.330 -5.074 0.448 -0.032 0.000
C -1.758 -2.643 -1.867 -1.758 -2.643 -1.867 -1.037 0.087 -0.017 0.000
C -1.301 -1.497 -1.227 -1.301 -1.497 -1.227 -0.053 0.009 0.004 0.000
C 0.091 0.025 1.115 0.091 0.025 1.115 0.003 0.002 -0.008 0.000
H 0.602 0.615 4.027 0.602 0.615 4.027 -0.006 0.001 0.001 0.000
H 1.728 1.206 1.821 1.728 1.206 1.821 0.013 0.003 -0.001 0.000
H -0.861 2.627 1.107 -0.861 2.627 1.107 -0.014 -0.003 -0.007 0.000
H 0.636 3.407 1.591 0.636 3.407 1.591 0.009 0.007 0.002 0.000
H 1.792 2.470 -0.387 1.792 2.470 -0.387 0.001 -0.002 -0.004 0.000
H 0.379 3.381 -0.890 0.379 3.381 -0.890 0.004 -0.008 -0.001 0.000
H 0.535 1.203 -2.104 0.535 1.203 -2.104 0.008 0.000 -0.017 0.000
H -0.924 1.296 -1.136 -0.924 1.296 -1.136 0.001 -0.004 0.008 0.000
H 1.661 -0.088 -0.329 1.661 -0.088 -0.329 0.004 -0.001 -0.005 0.000
H 2.022 -2.086 -1.365 2.022 -2.086 -1.365 -0.130 -0.351 -0.197 0.000
H 1.218 -4.122 -2.502 1.218 -4.122 -2.502 -2.263 2.343 1.139 0.000
H -1.210 -4.484 -2.828 -1.210 -4.484 -2.828 0.417 0.035 0.042 0.000
H -2.820 -2.793 -2.006 -2.820 -2.793 -2.006 -0.083 0.093 0.049 0.000
H -2.017 -0.768 -0.872 -2.017 -0.768 -0.872 0.001 0.000 0.000 0.000
H 0.394 -0.880 1.645 0.394 -0.880 1.645 0.002 -0.001 0.005 0.000
H -1.002 0.058 1.143 -1.002 0.058 1.143 -0.004 -0.004 -0.001 0.000

Sum of the work: 1.285 eV. Energy above the relaxed shape: 1.413 eV

## OCC/C(=N\O)OC(F)(F)F

17
positions, relaxed positions, forces, work
O 0.613 1.601 2.092 0.608 1.610 2.033 -1.856 -1.213 -3.385 0.099
C 1.308 0.479 1.325 1.339 0.549 1.458 3.533 1.206 9.410 0.723
C 1.114 0.453 -0.025 1.232 0.503 -0.066 5.928 1.612 -3.994 0.472
C -0.121 -0.007 -0.367 -0.076 -0.056 -0.520 -0.189 -6.540 -2.944 0.381
N -1.139 0.657 -0.607 -1.192 0.529 -0.670 -2.873 -14.209 -2.805 1.074
O -0.923 1.779 -0.393 -1.074 1.893 -0.335 -4.758 17.362 1.844 1.402
O 0.118 -1.429 -0.708 0.007 -1.406 -0.764 -4.980 1.326 -0.837 0.315
C -1.175 -2.115 -1.134 -1.106 -2.118 -1.108 5.785 0.078 -0.895 0.188
F -0.726 -3.372 -1.210 -0.708 -3.369 -1.257 -0.677 0.142 -0.791 0.013
F -2.009 -2.054 -0.203 -2.038 -2.083 -0.169 -2.527 0.603 1.351 0.051
F -1.627 -1.699 -2.332 -1.636 -1.709 -2.250 0.323 -0.432 1.638 0.068
H -0.213 1.725 1.487 -0.172 1.775 1.497 1.986 0.170 1.997 0.055
H 1.040 -0.442 1.906 1.025 -0.413 1.874 0.140 0.531 -0.871 0.021
H 2.434 0.719 1.646 2.382 0.704 1.730 -2.222 -0.726 -0.946 0.023
H 1.381 1.436 -0.391 1.351 1.508 -0.467 -0.599 0.587 -0.313 0.042
H 1.998 -0.117 -0.529 2.015 -0.136 -0.467 -1.834 0.278 0.880 0.009
H -1.992 2.223 -0.514 -1.957 2.220 -0.521 4.822 -0.775 0.660 0.083

Sum of the work: 5.019 eV. Energy above the relaxed shape: 4.774 eV

## N#Cc1ccc(C[C@@H](Br)[N+](=O)[O-])cc1

21
positions, relaxed positions, forces, work
N 2.844 3.559 -2.173 2.966 3.549 -2.181 6.321 7.840 -3.785 0.362
C 2.242 2.751 -1.775 2.213 2.767 -1.778 -7.316 -8.315 3.646 0.034
C 1.187 1.816 -1.323 1.277 1.802 -1.278 2.164 2.387 0.141 0.084
C 1.363 0.492 -1.534 1.479 0.444 -1.524 1.921 -4.813 -2.034 0.217
C 0.525 -0.612 -1.145 0.566 -0.485 -1.043 -3.736 18.572 3.203 1.266
C -0.598 -0.093 -0.389 -0.550 -0.071 -0.317 1.725 -0.913 0.096 0.035
C -1.455 -1.131 0.238 -1.522 -1.079 0.241 -4.477 0.690 0.219 0.168
C -1.180 -1.460 1.690 -1.186 -1.413 1.679 -0.580 2.832 0.821 0.064
Br -2.487 -2.604 2.428 -2.466 -2.629 2.449 -0.454 -0.244 0.331 0.002
N 0.080 -2.046 1.856 0.169 -2.068 1.768 9.125 -3.460 -0.610 0.471
O 1.065 -1.594 2.679 0.925 -1.635 2.620 -4.915 -0.833 -2.455 0.434
O 0.456 -2.978 1.024 0.413 -2.964 0.979 -1.990 2.426 2.235 0.009
C -0.721 1.270 -0.055 -0.740 1.290 -0.077 2.000 1.653 -1.535 0.014
C 0.208 2.337 -0.532 0.162 2.227 -0.554 -2.677 -5.955 0.414 0.385
H 2.296 0.197 -2.133 2.344 0.124 -2.086 -1.382 0.544 0.926 -0.031
H 0.739 -1.440 -1.288 0.724 -1.539 -1.228 3.186 -13.758 -2.405 0.585
H -2.684 -0.827 0.165 -2.535 -0.679 0.233 3.407 -0.754 0.348 0.210
H -1.379 -2.100 -0.193 -1.514 -1.999 -0.338 0.036 -0.519 -1.148 0.055
H -0.996 -0.556 2.274 -1.127 -0.548 2.330 -1.035 0.070 0.283 0.076
H -1.524 1.626 0.528 -1.608 1.622 0.479 -0.964 -0.040 0.650 0.025
H 0.028 3.327 -0.405 0.011 3.281 -0.373 -0.358 2.590 0.660 -0.046

Sum of the work: 4.417 eV. Energy above the relaxed shape: 4.282 eV

## C[C@@H](C=O)c1ccc(F)cc1

20
positions, relaxed positions, forces, work
C -0.240 1.468 -1.904 -0.204 1.492 -1.922 2.750 1.761 -0.677 0.077
C -0.740 1.214 -0.542 -0.722 1.228 -0.516 0.718 -0.098 1.699 0.028
C -2.187 0.850 -0.518 -2.191 0.862 -0.517 -0.583 -0.064 -0.292 0.001
O -2.866 0.713 -1.508 -2.857 0.717 -1.512 0.059 -0.024 -0.275 0.001
C 0.081 0.126 0.184 0.037 0.134 0.203 -1.304 0.301 -0.811 0.022
C 0.815 0.436 1.301 0.811 0.409 1.328 0.774 -1.984 0.475 0.032
C 1.498 -0.592 1.972 1.514 -0.598 1.982 0.386 -0.315 -0.365 0.002
C 1.439 -1.905 1.474 1.421 -1.886 1.493 0.058 2.214 1.013 0.030
F 2.095 -2.852 2.122 2.090 -2.868 2.119 0.320 -0.640 0.195 0.004
C 0.687 -2.193 0.375 0.660 -2.203 0.382 -0.134 -1.666 -0.128 0.010
C -0.003 -1.204 -0.255 -0.032 -1.182 -0.258 -1.117 1.266 -1.576 0.032
H 0.896 1.791 -1.850 0.843 1.785 -1.885 -2.214 -0.688 -0.149 0.063
H -0.775 2.273 -2.403 -0.780 2.279 -2.403 -0.072 0.025 0.048 0.000
H -0.307 0.612 -2.528 -0.292 0.598 -2.536 -0.019 -0.824 -0.522 0.008
H -0.624 2.126 0.082 -0.639 2.135 0.091 -0.202 -0.359 -0.268 -0.001
H -2.665 0.701 0.450 -2.632 0.708 0.485 0.113 -0.029 0.560 0.012
H 0.917 1.404 1.687 0.873 1.424 1.699 -0.098 1.302 0.271 0.017
H 2.141 -0.362 2.818 2.120 -0.394 2.852 -0.233 -0.155 -0.078 0.004
H 0.595 -3.229 0.089 0.613 -3.224 0.037 0.057 -0.032 -0.230 0.006
H -0.636 -1.406 -1.163 -0.633 -1.415 -1.127 0.740 0.011 1.110 0.021

Sum of the work: 0.368 eV. Energy above the relaxed shape: 0.374 eV